## Bond dissociation enthalpies of COS(=O)(=O)c1cccc(CF)c1 (calculated, gas phase, 298.15 K, machine-learned potential, ±0.02 eV)

| bond | radicals formed | bond dissociation enthalpy (eV) |
| --- | --- | --- |
| C-O | [CH3] + [O]S(=O)(=O)c1cccc(CF)c1 | 3.768 |
| O-S | C[O] + O=[S](=O)c1cccc(CF)c1 | 3.487 |
| C-S | CO[S](=O)=O + FCc1c[c]ccc1 | 3.845 |
| C-C | COS(=O)(=O)c1c[c]ccc1 + [CH2]F | 4.499 |
| C-F | [CH2]c1cccc(S(=O)(=O)OC)c1 + [F] | 4.286 |
| C-H | [CH2]OS(=O)(=O)c1cccc(CF)c1 + [H] | 4.360 |
| C-H | COS(=O)(=O)c1[c]ccc(CF)c1 + [H] | 4.995 |
| C-H | COS(=O)(=O)c1c[c]cc(CF)c1 + [H] | 4.917 |
| C-H | COS(=O)(=O)c1cc[c]c(CF)c1 + [H] | 4.918 |
| C-H | COS(=O)(=O)c1cccc([CH]F)c1 + [H] | 3.787 |
| C-H | COS(=O)(=O)c1[c]c(CF)ccc1 + [H] | 4.975 |